Bond dissociation enthalpies, computed (isolated molecules, 298.15 K, machine-learned potential, ±2 kJ/mol)

CNC(N)=S

{"bond": "C-N", "radicals_formed": "methyl radical, [CH3] + [NH]C(N)=S", "bond_dissociation_enthalpy_kj_per_mol": 330}
{"bond": "C-N", "radicals_formed": "C[NH] + N[C]=S", "bond_dissociation_enthalpy_kj_per_mol": 382}
{"bond": "C-N", "radicals_formed": "CN[C]=S + amino radical, [NH2]", "bond_dissociation_enthalpy_kj_per_mol": 385}
{"bond": "C-H", "radicals_formed": "[CH2]NC(N)=S + hydrogen atom, [H]", "bond_dissociation_enthalpy_kj_per_mol": 386}
{"bond": "N-H", "radicals_formed": "CNC([NH])=S + hydrogen atom, [H]", "bond_dissociation_enthalpy_kj_per_mol": 403}
{"bond": "N-H", "radicals_formed": "C[N]C(N)=S + hydrogen atom, [H]", "bond_dissociation_enthalpy_kj_per_mol": 405}

CC(=O)OCNc1cccc(N(C)C)c1

{"bond": "C-N", "radicals_formed": "C[N]c1cccc(NCOC(C)=O)c1 + methyl radical, [CH3]", "bond_dissociation_enthalpy_kj_per_mol": 290}
{"bond": "C-N", "radicals_formed": "[CH2]OC(C)=O + CN(C)c1cccc([NH])c1", "bond_dissociation_enthalpy_kj_per_mol": 326}
{"bond": "C-O", "radicals_formed": "CC([O])=O + [CH2]Nc1cccc(N(C)C)c1", "bond_dissociation_enthalpy_kj_per_mol": 357}
{"bond": "C-H", "radicals_formed": "[CH2]N(C)c1cccc(NCOC(C)=O)c1 + hydrogen atom, [H]", "bond_dissociation_enthalpy_kj_per_mol": 377}
{"bond": "N-H", "radicals_formed": "CC(=O)OC[N]c1cccc(N(C)C)c1 + hydrogen atom, [H]", "bond_dissociation_enthalpy_kj_per_mol": 387}
{"bond": "C-C", "radicals_formed": "methyl radical, [CH3] + CN(C)c1cccc(NCO[C]=O)c1", "bond_dissociation_enthalpy_kj_per_mol": 391}
{"bond": "C-N", "radicals_formed": "CC(=O)OCNc1c[c]ccc1 + C[N]C", "bond_dissociation_enthalpy_kj_per_mol": 395}
{"bond": "C-H", "radicals_formed": "CC(=O)O[CH]Nc1cccc(N(C)C)c1 + hydrogen atom, [H]", "bond_dissociation_enthalpy_kj_per_mol": 407}
{"bond": "C-H", "radicals_formed": "[CH2]C(=O)OCNc1cccc(N(C)C)c1 + hydrogen atom, [H]", "bond_dissociation_enthalpy_kj_per_mol": 412}
{"bond": "C-O", "radicals_formed": "acetyl radical, C[C]=O + CN(C)c1cccc(NC[O])c1", "bond_dissociation_enthalpy_kj_per_mol": 426}
{"bond": "C-N", "radicals_formed": "CC(=O)OC[NH] + CN(C)c1c[c]ccc1", "bond_dissociation_enthalpy_kj_per_mol": 435}
{"bond": "C-H", "radicals_formed": "CC(=O)OCNc1[c]c(N(C)C)ccc1 + hydrogen atom, [H]", "bond_dissociation_enthalpy_kj_per_mol": 465}
{"bond": "C-H", "radicals_formed": "CC(=O)OCNc1c[c]cc(N(C)C)c1 + hydrogen atom, [H]", "bond_dissociation_enthalpy_kj_per_mol": 469}
{"bond": "C-H", "radicals_formed": "CC(=O)OCNc1cc[c]c(N(C)C)c1 + hydrogen atom, [H]", "bond_dissociation_enthalpy_kj_per_mol": 469}
{"bond": "C-H", "radicals_formed": "CC(=O)OCNc1[c]ccc(N(C)C)c1 + hydrogen atom, [H]", "bond_dissociation_enthalpy_kj_per_mol": 476}

C#Cc1cccc(C(=O)CC(C)(C)C)c1

{"bond": "C-C", "radicals_formed": "C#Cc1cccc(C([CH2])=O)c1 + tert-butyl radical, C[C](C)C", "bond_dissociation_enthalpy_kj_per_mol": 337}
{"bond": "C-C", "radicals_formed": "C#Cc1cccc([C]=O)c1 + [CH2]C(C)(C)C", "bond_dissociation_enthalpy_kj_per_mol": 352}
{"bond": "C-C", "radicals_formed": "C#Cc1cccc(C(=O)C[C](C)C)c1 + methyl radical, [CH3]", "bond_dissociation_enthalpy_kj_per_mol": 360}
{"bond": "C-H", "radicals_formed": "C#Cc1cccc(C(=O)[CH]C(C)(C)C)c1 + hydrogen atom, [H]", "bond_dissociation_enthalpy_kj_per_mol": 386}
{"bond": "C-C", "radicals_formed": "C#Cc1c[c]ccc1 + CC(C)(C)C[C]=O", "bond_dissociation_enthalpy_kj_per_mol": 404}
{"bond": "C-H", "radicals_formed": "C#Cc1cccc(C(=O)CC([CH2])(C)C)c1 + hydrogen atom, [H]", "bond_dissociation_enthalpy_kj_per_mol": 428}
{"bond": "C-H", "radicals_formed": "C#Cc1cc[c]c(C(=O)CC(C)(C)C)c1 + hydrogen atom, [H]", "bond_dissociation_enthalpy_kj_per_mol": 468}
{"bond": "C-H", "radicals_formed": "C#Cc1[c]c(C(=O)CC(C)(C)C)ccc1 + hydrogen atom, [H]", "bond_dissociation_enthalpy_kj_per_mol": 471}
{"bond": "C-H", "radicals_formed": "C#Cc1c[c]cc(C(=O)CC(C)(C)C)c1 + hydrogen atom, [H]", "bond_dissociation_enthalpy_kj_per_mol": 472}
{"bond": "C-H", "radicals_formed": "C#Cc1[c]ccc(C(=O)CC(C)(C)C)c1 + hydrogen atom, [H]", "bond_dissociation_enthalpy_kj_per_mol": 477}
{"bond": "C-H", "radicals_formed": "[C]#Cc1cccc(C(=O)CC(C)(C)C)c1 + hydrogen atom, [H]", "bond_dissociation_enthalpy_kj_per_mol": 548}
{"bond": "C-C", "radicals_formed": "[C]#C + CC(C)(C)CC(=O)c1c[c]ccc1", "bond_dissociation_enthalpy_kj_per_mol": 584}

NCc1ccc2ccc(N)cc2n1

{"bond": "C-N", "radicals_formed": "amino radical, [NH2] + [CH2]c1ccc2ccc(N)cc2n1", "bond_dissociation_enthalpy_kj_per_mol": 313}
{"bond": "C-H", "radicals_formed": "N[CH]c1ccc2ccc(N)cc2n1 + hydrogen atom, [H]", "bond_dissociation_enthalpy_kj_per_mol": 316}
{"bond": "N-H", "radicals_formed": "[NH]c1ccc2ccc(CN)nc2c1 + hydrogen atom, [H]", "bond_dissociation_enthalpy_kj_per_mol": 381}
{"bond": "C-C", "radicals_formed": "[CH2]N + Nc1ccc2cc[c]nc2c1", "bond_dissociation_enthalpy_kj_per_mol": 382}
{"bond": "N-H", "radicals_formed": "[NH]Cc1ccc2ccc(N)cc2n1 + hydrogen atom, [H]", "bond_dissociation_enthalpy_kj_per_mol": 417}
{"bond": "C-N", "radicals_formed": "NCc1ccc2cc[c]cc2n1 + amino radical, [NH2]", "bond_dissociation_enthalpy_kj_per_mol": 439}
{"bond": "C-H", "radicals_formed": "NCc1c[c]c2ccc(N)cc2n1 + hydrogen atom, [H]", "bond_dissociation_enthalpy_kj_per_mol": 469}
{"bond": "C-H", "radicals_formed": "NCc1ccc2[c]cc(N)cc2n1 + hydrogen atom, [H]", "bond_dissociation_enthalpy_kj_per_mol": 472}
{"bond": "C-H", "radicals_formed": "NCc1[c]cc2ccc(N)cc2n1 + hydrogen atom, [H]", "bond_dissociation_enthalpy_kj_per_mol": 473}
{"bond": "C-H", "radicals_formed": "NCc1ccc2c[c]c(N)cc2n1 + hydrogen atom, [H]", "bond_dissociation_enthalpy_kj_per_mol": 475}
{"bond": "C-H", "radicals_formed": "NCc1ccc2ccc(N)[c]c2n1 + hydrogen atom, [H]", "bond_dissociation_enthalpy_kj_per_mol": 484}

CSc1nnccc1Cl

{"bond": "C-S", "radicals_formed": "methyl radical, [CH3] + [S]c1nnccc1Cl", "bond_dissociation_enthalpy_kj_per_mol": 322}
{"bond": "C-S", "radicals_formed": "C[S] + Clc1[c]nncc1", "bond_dissociation_enthalpy_kj_per_mol": 364}
{"bond": "C-Cl", "radicals_formed": "CSc1[c]ccnn1 + chlorine atom, [Cl]", "bond_dissociation_enthalpy_kj_per_mol": 396}
{"bond": "C-H", "radicals_formed": "[CH2]Sc1nnccc1Cl + hydrogen atom, [H]", "bond_dissociation_enthalpy_kj_per_mol": 400}
{"bond": "C-H", "radicals_formed": "CSc1nn[c]cc1Cl + hydrogen atom, [H]", "bond_dissociation_enthalpy_kj_per_mol": 458}
{"bond": "C-H", "radicals_formed": "CSc1nnc[c]c1Cl + hydrogen atom, [H]", "bond_dissociation_enthalpy_kj_per_mol": 474}

CC(=O)NCC=C=CC(F)(F)F

{"bond": "C-C", "radicals_formed": "[CH2]NC(C)=O + [CH]=C=CC(F)(F)F", "bond_dissociation_enthalpy_kj_per_mol": 313}
{"bond": "C-H", "radicals_formed": "CC(=O)N[CH]C=C=CC(F)(F)F + hydrogen atom, [H]", "bond_dissociation_enthalpy_kj_per_mol": 336}
{"bond": "C-N", "radicals_formed": "CC([NH])=O + [CH2]C=C=CC(F)(F)F", "bond_dissociation_enthalpy_kj_per_mol": 348}
{"bond": "C-C", "radicals_formed": "[CH]=C=CCNC(C)=O + F[C](F)F", "bond_dissociation_enthalpy_kj_per_mol": 367}
{"bond": "C-C", "radicals_formed": "methyl radical, [CH3] + O=[C]NCC=C=CC(F)(F)F", "bond_dissociation_enthalpy_kj_per_mol": 374}
{"bond": "C-H", "radicals_formed": "CC(=O)NC[C]=C=CC(F)(F)F + hydrogen atom, [H]", "bond_dissociation_enthalpy_kj_per_mol": 383}
{"bond": "C-H", "radicals_formed": "CC(=O)NCC=C=[C]C(F)(F)F + hydrogen atom, [H]", "bond_dissociation_enthalpy_kj_per_mol": 400}
{"bond": "C-N", "radicals_formed": "acetyl radical, C[C]=O + [NH]CC=C=CC(F)(F)F", "bond_dissociation_enthalpy_kj_per_mol": 406}
{"bond": "C-H", "radicals_formed": "[CH2]C(=O)NCC=C=CC(F)(F)F + hydrogen atom, [H]", "bond_dissociation_enthalpy_kj_per_mol": 412}
{"bond": "N-H", "radicals_formed": "CC(=O)[N]CC=C=CC(F)(F)F + hydrogen atom, [H]", "bond_dissociation_enthalpy_kj_per_mol": 455}
{"bond": "C-F", "radicals_formed": "CC(=O)NCC=C=C[C](F)F + fluorine atom, [F]", "bond_dissociation_enthalpy_kj_per_mol": 501}

C=NOC(=O)C[SiH3]

{"bond": "N-O", "radicals_formed": "C=[N] + [O]C(=O)C[SiH3]", "bond_dissociation_enthalpy_kj_per_mol": 205}
{"bond": "C-O", "radicals_formed": "C=N[O] + O=[C]C[SiH3]", "bond_dissociation_enthalpy_kj_per_mol": 299}
{"bond": "C-Si", "radicals_formed": "[CH2]C(=O)ON=C + [SiH3]", "bond_dissociation_enthalpy_kj_per_mol": 351}
{"bond": "C-C", "radicals_formed": "C=NO[C]=O + [CH2][SiH3]", "bond_dissociation_enthalpy_kj_per_mol": 377}
{"bond": "Si-H", "radicals_formed": "C=NOC(=O)C[SiH2] + hydrogen atom, [H]", "bond_dissociation_enthalpy_kj_per_mol": 388}
{"bond": "C-H", "radicals_formed": "C=NOC(=O)[CH][SiH3] + hydrogen atom, [H]", "bond_dissociation_enthalpy_kj_per_mol": 403}
{"bond": "C-H", "radicals_formed": "[CH]=NOC(=O)C[SiH3] + hydrogen atom, [H]", "bond_dissociation_enthalpy_kj_per_mol": 438}

C[Si](C)(C)c1cc(CCl)on1

{"bond": "C-Cl", "radicals_formed": "[CH2]c1cc([Si](C)(C)C)no1 + chlorine atom, [Cl]", "bond_dissociation_enthalpy_kj_per_mol": 289}
{"bond": "C-H", "radicals_formed": "C[Si](C)(C)c1cc([CH]Cl)on1 + hydrogen atom, [H]", "bond_dissociation_enthalpy_kj_per_mol": 361}
{"bond": "C-Si", "radicals_formed": "methyl radical, [CH3] + C[Si](C)c1cc(CCl)on1", "bond_dissociation_enthalpy_kj_per_mol": 386}
{"bond": "C-H", "radicals_formed": "[CH2][Si](C)(C)c1cc(CCl)on1 + hydrogen atom, [H]", "bond_dissociation_enthalpy_kj_per_mol": 426}
{"bond": "C-C", "radicals_formed": "C[Si](C)(C)c1c[c]on1 + [CH2]Cl", "bond_dissociation_enthalpy_kj_per_mol": 445}
{"bond": "C-Si", "radicals_formed": "C[Si](C)C + ClCc1c[c]no1", "bond_dissociation_enthalpy_kj_per_mol": 461}
{"bond": "C-H", "radicals_formed": "C[Si](C)(C)c1[c]c(CCl)on1 + hydrogen atom, [H]", "bond_dissociation_enthalpy_kj_per_mol": 507}